Relaxed molecules, computed positions (Å). Atoms in no particular order

atom x y z
H1 0.993 -2.372 -0.876
C2 1.282 -0.254 -1.088
H3 2.065 1.874 0.716
C4 0.387 -1.480 -1.025
H5 0.703 0.664 -1.184
C6 2.837 1.205 0.336
H7 -0.071 -1.307 1.067
H8 -3.374 1.457 -0.023
H9 -2.497 -0.606 -0.276
O10 -2.477 -2.696 -0.016
H11 -0.166 -1.590 -1.960
H12 1.921 -0.311 -1.974
N13 -1.285 -2.727 0.171
O14 2.413 -1.086 0.835
N15 -1.569 -0.328 0.003
C16 -2.596 1.769 0.669
H17 3.212 1.621 -0.599
H18 -2.273 2.778 0.428
C19 -0.616 -1.392 0.124
C20 2.203 -0.137 0.111
O21 -0.337 1.161 1.173
H22 3.640 1.121 1.062
C23 -1.397 0.857 0.650
H24 -3.002 1.779 1.678

Bonds of each atom but hydrogen, with their lengths:
C2: C4 1.519, H5 1.090, H12 1.094, C20 1.516
C4: H1 1.089, C2 1.519, H11 1.092, C19 1.528
C6: H3 1.090, H17 1.090, C20 1.501, H22 1.086
O10: N13 1.207
N13: O10 1.207, C19 1.494
O14: C20 1.212
N15: H9 1.008, C19 1.434, C23 1.361
C16: H8 1.087, H18 1.087, C23 1.507, H24 1.088
C19: C4 1.528, H7 1.092, N13 1.494, N15 1.434
C20: C2 1.516, C6 1.501, O14 1.212
O21: C23 1.220
C23: N15 1.361, C16 1.507, O21 1.220

Double bonds: O10=N13, O14=C20, O21=C23

C19 [C@H]: H7, N13, N15 anticlockwise seen from C4

SMILES: CC(=O)CC[C@H](N=O)NC(C)=O

Atoms in the order of the SMILES: C6, C20, O14, C2, C4, C19, N13, O10, N15, C23, C16, O21

atom x y z
O1 -1.521 2.488 -0.214
Br2 0.373 2.633 2.918
C3 -0.657 1.920 0.409
H4 2.047 0.400 -1.209
H5 0.631 -3.687 -1.763
H6 -1.852 1.773 2.175
H7 -0.582 0.508 2.042
C8 0.052 -2.960 -1.206
H9 -0.914 -2.796 -1.672
O10 0.825 -1.752 -1.235
C11 0.257 -0.717 -0.611
C12 0.683 1.668 -0.224
C13 1.096 0.495 -0.708
H14 1.307 2.545 -0.337
H15 -0.095 -3.288 -0.180
C16 -0.843 1.543 1.857
O17 -0.810 -0.774 -0.044

Bonds of each atom but hydrogen, with their lengths:
O1: C3 1.207
Br2: C16 1.947
C3: O1 1.207, C12 1.503, C16 1.508
C8: H5 1.084, H9 1.085, O10 1.434, H15 1.087
O10: C8 1.434, C11 1.335
C11: O10 1.335, C13 1.477, O17 1.210
C12: C3 1.503, C13 1.334, H14 1.082
C13: H4 1.079, C11 1.477, C12 1.334
C16: Br2 1.947, C3 1.508, H6 1.083, H7 1.083
O17: C11 1.210

Double bonds: O1=C3, C11=O17, C12=C13

C13=C12 Z: C11 and C3 on the same side

SMILES: COC(=O)/C=C\C(=O)CBr

Atoms in the order of the SMILES: C8, O10, C11, O17, C13, C12, C3, O1, C16, Br2

atom x y z
S1 2.012 0.649 2.319
H2 -1.114 1.955 1.050
C3 -0.471 -2.441 0.304
C4 -0.454 -2.129 -1.168
H5 -0.167 -3.484 0.423
O6 -0.094 -0.228 0.997
H7 0.525 -1.842 2.127
O8 0.357 -1.442 -1.731
O9 -1.467 -2.741 -1.811
H10 -1.371 -2.521 -2.746
H11 1.460 -1.535 0.656
C12 -0.120 2.014 -1.456
C13 0.490 2.514 -0.229
H14 0.196 2.840 1.870
C15 -0.036 2.087 1.122
H16 -0.965 1.342 -1.382
O17 -0.368 3.352 -0.997
C18 0.459 -1.546 1.082
H19 -1.493 -2.367 0.670
H20 1.535 2.800 -0.249
H21 0.472 1.941 -2.358
C22 0.611 0.785 1.499

Bonds of each atom but hydrogen, with their lengths:
S1: C22 1.629
C3: C4 1.505, H5 1.093, C18 1.507, H19 1.088
C4: C3 1.505, O8 1.203, O9 1.347
O6: C18 1.432, C22 1.332
O8: C4 1.203
O9: C4 1.347, H10 0.965
C12: C13 1.459, H16 1.082, O17 1.436, H21 1.081
C13: C12 1.459, C15 1.511, O17 1.424, H20 1.084
C15: H2 1.088, C13 1.511, H14 1.086, C22 1.502
O17: C12 1.436, C13 1.424
C18: C3 1.507, O6 1.432, H7 1.088, H11 1.088
C22: S1 1.629, O6 1.332, C15 1.502

Double bonds: S1=C22, C4=O8

SMILES: O=C(O)CCOC(=S)C[C@H]1CO1

Atoms in the order of the SMILES: O8, C4, O9, C3, C18, O6, C22, S1, C15, C13, C12, O17

atom x y z
O1 4.878 2.408 0.899
H2 -5.208 -1.960 1.408
H3 3.138 2.216 2.534
C4 -4.247 -1.609 1.062
H5 3.244 2.001 -1.461
C6 -3.836 -1.864 -0.237
C7 3.198 1.237 -0.679
C8 1.313 0.080 -1.680
H9 -3.715 -0.691 2.933
H10 -4.477 -2.415 -0.910
O11 -0.540 -0.225 -0.176
H12 -2.298 -1.626 -1.713
C13 -1.768 -0.708 0.166
H14 -0.731 -0.035 -2.235
C15 -3.407 -0.897 1.917
O16 1.865 -0.035 -2.762
H17 -1.511 0.106 2.124
H18 3.902 0.462 -1.000
O19 2.775 1.820 1.739
C20 -0.078 -0.489 -1.486
N21 1.864 0.682 -0.613
C22 -2.596 -1.417 -0.698
H23 5.444 2.390 0.127
B24 3.651 1.849 0.700
H25 -0.025 -1.562 -1.676
H26 1.341 0.730 0.244
C27 -2.174 -0.447 1.476

Bonds of each atom but hydrogen, with their lengths:
O1: H23 0.957, B24 1.363
C4: H2 1.080, C6 1.386, C15 1.394
C6: C4 1.386, H10 1.080, C22 1.396
C7: H5 1.094, H18 1.095, N21 1.446, B24 1.575
C8: O16 1.220, C20 1.515, N21 1.343
O11: C13 1.363, C20 1.414
C13: O11 1.363, C22 1.391, C27 1.396
C15: C4 1.394, H9 1.081, C27 1.385
O16: C8 1.220
O19: H3 0.959, B24 1.359
C20: C8 1.515, O11 1.414, H14 1.092, H25 1.091
N21: C7 1.446, C8 1.343, H26 1.005
C22: C6 1.396, H12 1.078, C13 1.391
B24: O1 1.363, C7 1.575, O19 1.359
C27: C13 1.396, C15 1.385, H17 1.079

Double bond: C8=O16
Aromatic bonds: C4:C6, C4:C15, C6:C22, C13:C22, C13:C27, C15:C27

SMILES: O=C(COc1ccccc1)NCB(O)O

Atoms in the order of the SMILES: O16, C8, C20, O11, C13, C22, C6, C4, C15, C27, N21, C7, B24, O1, O19

atom x y z
N1 -0.959 -1.298 -0.392
H2 1.232 2.830 -1.353
H3 -1.352 -2.217 -0.538
C4 0.053 -1.333 0.657
O5 0.981 0.829 0.097
H6 0.988 -1.817 0.357
F7 -0.153 1.040 -2.277
C8 0.358 0.069 1.129
H9 -0.569 0.554 1.442
H10 -0.350 -1.888 1.506
H11 -0.979 2.377 -0.375
H12 -0.554 -1.011 -1.274
H13 1.051 0.046 1.969
Si14 0.253 1.819 -0.950

Bonds of each atom but hydrogen, with their lengths:
N1: H3 1.010, C4 1.458, H12 1.012
C4: N1 1.458, H6 1.095, C8 1.510, H10 1.091
O5: C8 1.425, Si14 1.614
F7: Si14 1.591
C8: C4 1.510, O5 1.425, H9 1.092, H13 1.089
Si14: H2 1.464, O5 1.614, F7 1.591, H11 1.470

SMILES: NCCO[SiH2]F

Atoms in the order of the SMILES: N1, C4, C8, O5, Si14, F7

atom x y z
H1 -2.111 0.448 1.346
H2 1.975 0.972 2.399
H3 0.841 3.085 -0.341
H4 3.847 1.182 0.821
C5 1.714 2.627 0.123
H6 -1.027 1.104 0.092
C7 -1.104 0.402 0.927
C8 -2.716 -0.751 -1.058
H9 1.060 -1.318 1.083
O10 -0.830 -0.918 0.471
C11 -3.483 -1.378 -2.040
C12 3.009 2.510 -0.711
C13 -0.107 0.764 2.014
C14 -1.647 -1.438 -0.492
C15 -2.119 -3.344 -1.881
O16 1.646 -0.882 1.712
C17 -3.193 -2.667 -2.457
H18 3.775 3.268 -0.564
H19 -3.793 -3.144 -3.219
C20 1.737 1.088 0.287
H21 -4.314 -0.842 -2.476
H22 1.904 3.117 1.079
O23 -0.403 0.093 3.219
C24 1.354 0.510 1.627
H25 -1.882 -4.352 -2.193
H26 -0.234 1.833 2.203
H27 -2.962 0.252 -0.750
H28 0.121 -0.717 3.205
H29 2.787 2.432 -1.774
C30 -1.350 -2.737 -0.903
H31 -0.517 -3.252 -0.444
C32 3.236 1.119 -0.081
H33 1.166 0.607 -0.511
H34 3.620 0.323 -0.713

Bonds of each atom but hydrogen, with their lengths:
C5: H3 1.090, C12 1.545, C20 1.548, H22 1.091
C7: H1 1.092, H6 1.094, O10 1.423, C13 1.519
C8: C11 1.395, C14 1.391, H27 1.078
O10: C7 1.423, C14 1.366
C11: C8 1.395, C17 1.385, H21 1.081
C12: C5 1.545, H18 1.088, H29 1.089, C32 1.544
C13: C7 1.519, O23 1.411, C24 1.533, H26 1.093
C14: C8 1.391, O10 1.366, C30 1.394
C15: C17 1.394, H25 1.081, C30 1.384
O16: H9 0.964, C24 1.425
C17: C11 1.385, C15 1.394, H19 1.081
C20: C5 1.548, C24 1.509, C32 1.544, H33 1.093
O23: C13 1.411, H28 0.965
C24: H2 1.093, C13 1.533, O16 1.425, C20 1.509
C30: C14 1.394, C15 1.384, H31 1.082
C32: H4 1.091, C12 1.544, C20 1.544, H34 1.087

Aromatic bonds: C8:C11, C8:C14, C11:C17, C14:C30, C15:C17, C15:C30

C24 [C@@H]: H2, C20, C13 clockwise seen from O16
C13 [C@H]: H26, O23, C7 anticlockwise seen from C24

SMILES: O[C@@H](C1CCC1)[C@H](O)COc1ccccc1

Atoms in the order of the SMILES: O16, C24, C20, C5, C12, C32, C13, O23, C7, O10, C14, C8, C11, C17, C15, C30